**Calculated bond lengths and angles of C=C[C@@H](CO)C[C@@H]([SiH3])C=C (gas phase, atoms numbered as in the SMILES, hydrogens last)**

bond: length (Å)
C1=C2: 1.334
C2-C3: 1.498
C3-C4: 1.529
C4-O5: 1.413
C3-C6: 1.529
C6-C7: 1.537
C7-Si8: 1.887
C7-C9: 1.498
C9=C10: 1.333
C1-H11: 1.082
C1-H12: 1.081
C2-H13: 1.088
C3-H14: 1.093
C4-H15: 1.097
C4-H16: 1.089
O5-H17: 0.961
C6-H18: 1.094
C6-H19: 1.095
C7-H20: 1.095
Si8-H21: 1.479
Si8-H22: 1.478
Si8-H23: 1.475
C9-H24: 1.087
C10-H25: 1.080
C10-H26: 1.082

angle: value (degrees)
C1-C2-C3: 124.6
C2-C3-C4: 109.4
C2-C3-C6: 111.5
C4-C3-C6: 109.7
C3-C4-O5: 112.7
C3-C6-C7: 114.8
C6-C7-Si8: 113.3
C6-C7-C9: 110.5
Si8-C7-C9: 108.3
C7-C9-C10: 125.1